## Conformers, computed (gas phase, atoms numbered as in the SMILES, hydrogens last, machine-learned potential, ±0.4 kJ/mol)

### N#Cc1cccc(C(=O)[C@H]2CCC[C@@H]3CN[C@H](C#CN)[C@@H]32)n1

conformer	shape	ΔE (kJ/mol)
1	C6-C7-C8-O9 -3°; C7-C8-C10-C11 97°; C8 on C10 equatorial; C15 on C14 axial; C17 on C21 equatorial	0.0
2	C6-C7-C8-O9 -6°; C7-C8-C10-C11 99°; C8 on C10 equatorial; C15 on C14 axial; C17 on C21 equatorial	1.6
3	C6-C7-C8-O9 24°; C7-C8-C10-C11 -81°; C8 on C10 equatorial; C15 on C14 axial; C17 on C21 equatorial	6.7
4	C6-C7-C8-O9 -3°; C7-C8-C10-C11 95°	8.6

### Cc1ccc(C[C@H](CO)[C@H]2CO2)cc1

conformer	shape	ΔE (kJ/mol)
1	C4-C5-C6-C7 -87°; C5-C6-C7-C8 63°; C6-C7-C8-O9 166°; C7-C8-O9-H25 57°; C6-C7-C10-C11 88°; hydrogen bond O9-H···O12 2.00 Å	0.0
2	C4-C5-C6-C7 -72°; C5-C6-C7-C8 -65°; C6-C7-C8-O9 170°; C7-C8-O9-H25 57°; C6-C7-C10-C11 83°; hydrogen bond O9-H···O12 2.01 Å	0.7
3	C4-C5-C6-C7 -73°; C5-C6-C7-C8 -60°; C6-C7-C8-O9 -61°; C7-C8-O9-H25 177°; C6-C7-C10-C11 -141°	3.1
4	C4-C5-C6-C7 89°; C5-C6-C7-C8 61°; C6-C7-C8-O9 57°; C7-C8-O9-H25 177°; C6-C7-C10-C11 -137°	3.8
5	C4-C5-C6-C7 -70°; C5-C6-C7-C8 -64°; C6-C7-C8-O9 174°; C7-C8-O9-H25 61°; C6-C7-C10-C11 -141°	6.3

### NCC(=O)C[C@H](O)c1ccccc1

conformer	shape	ΔE (kJ/mol)
1	H14-N1-C2-C3 63°; N1-C2-C3-O4 5°; C2-C3-C5-C6 -170°; C3-C5-C6-O7 -62°; C5-C6-O7-H21 62°; hydrogen bond O7-H···O4 2.06 Å	0.0
2	H14-N1-C2-C3 150°; N1-C2-C3-O4 -17°; C2-C3-C5-C6 177°; C3-C5-C6-O7 -60°; C5-C6-O7-H21 66°; hydrogen bond O7-H···O4 2.12 Å	3.8
3	H14-N1-C2-C3 -64°; N1-C2-C3-O4 -4°; C2-C3-C5-C6 -111°; C3-C5-C6-O7 -179°; C5-C6-O7-H21 -179°	4.7
4	H14-N1-C2-C3 -166°; N1-C2-C3-O4 -112°; C2-C3-C5-C6 -165°; C3-C5-C6-O7 -62°; C5-C6-O7-H21 60°; hydrogen bond O7-H···O4 2.04 Å	8.4
5	H14-N1-C2-C3 -179°; N1-C2-C3-O4 -119°; C2-C3-C5-C6 -65°; C3-C5-C6-O7 79°; C5-C6-O7-H21 -66°; hydrogen bond O7-H···N1 1.86 Å	9.6